Isomers, computed (isolated molecules, 298.15 K, ±1.2 kJ/mol)

C6H5ClS:

isomer	ΔH relative to the lowest isomer listed (kJ/mol)
Sc1ccccc1Cl	0.0
Sc1cccc(Cl)c1	0.6
Sc1ccc(Cl)cc1	1.7
Cl/C=C\c1cccs1	65.8
C=Cc1cscc1Cl	76.5
C=Cc1ccc(Cl)s1	80.4

C13H21BrN3OPS:

isomer	ΔH relative to the lowest isomer listed (kJ/mol)
CSc1c(Br)ncn1[C@H](C#N)[C@H](O)C[C@H](C)CP(C)C	0.0
CSc1c(Br)ncn1[C@H](C#N)[C@@H](O)C[C@@H](C)CP(C)C	12.5
CSc1c(Br)ncn1[C@H](C#N)[C@@H](O)C[C@H](C)CP(C)C	13.0
CSc1c(Br)ncn1[C@H](C#N)[C@H](O)C[C@@H](C)CP(C)C	15.7

C6H12N2O3:

isomer	ΔH relative to the lowest isomer listed (kJ/mol)
NC[C@H]1CCC[C@@H]1O[N+](=O)[O-]	0.0
NC[C@H]1CCC[C@H]1O[N+](=O)[O-]	1.9

C4H9N3O3:

isomer	ΔH relative to the lowest isomer listed (kJ/mol)
CO/C(CN)=N/C[N+](=O)[O-]	0.0
CO/C(CN)=N\C[N+](=O)[O-]	13.6

C13H15NO2:

isomer	ΔH relative to the lowest isomer listed (kJ/mol)
COC(=O)[C@H]1CCC=C[C@@H]1c1ccncc1	0.0
COC(=O)[C@H]1CCC=C[C@H]1c1ccncc1	5.3

C8H15NS:

isomer	ΔH relative to the lowest isomer listed (kJ/mol)
C1CN[C@H]2SCCC[C@H]2C1	0.0
C1CN[C@H]2SCCC[C@@H]2C1	8.1

C3H6F3N:

isomer	ΔH relative to the lowest isomer listed (kJ/mol)
C[C@H](N)C(F)(F)F	0.0
NCCC(F)(F)F	13.8
CNCC(F)(F)F	46.6
NC[C@H](F)C(F)F	71.9

C8H13F3N6O2:

isomer	ΔH relative to the lowest isomer listed (kJ/mol)
Cn1cc(O[C@H]2N[C@](N)(NCC(F)(F)F)CO2)nn1	0.0
Cn1cc(O[C@H]2N[C@@](N)(NCC(F)(F)F)CO2)nn1	6.8